Calculated acidities (gas phase, 298.15 K, ±2 kJ/mol):

CCC(O)Cc1ccccc1

| ion formed | atom | deprotonation enthalpy (kJ/mol) |
| --- | --- | --- |
| CCC([O-])Cc1ccccc1 | O | 1544.0 |

COc1nc2ccc(C(F)(F)F)cc2[nH]1

| ion formed | atom | deprotonation enthalpy (kJ/mol) |
| --- | --- | --- |
| COc1nc2ccc(C(F)(F)F)cc2[n-]1 | N | 1387.3 |